# Computed dissociation curves of c1ccsc1 and OCCO, S···C (isolated molecules, molecules kept rigid in the shapes that they have in contact, zero with the same shapes far apart, machine-learned potential, ±0.1 kcal/mol)

distance (Å),interaction energy (kcal/mol)
3.45,-2.3
3.65,-4.2
3.85,-4.7
4.05,-4.4
4.25,-3.9
4.55,-3.1
4.85,-2.4
5.35,-1.5
5.85,-0.9
6.85,-0.4
7.85,-0.2
9.85,-0.1